# Computed heats of reaction (isolated molecules, 298.15 K, ±0.7 kcal/mol)

reaction	reaction enthalpy (kcal/mol)
CSc1coc(C#N)n1 + O → CSc1coc(C(N)=O)n1	-24.7
CSc1coc(C#N)n1 + ClCl → N#Cc1nc(SCCl)co1 + Cl	-26.4
CSc1coc(C#N)n1 + C → C#N + CSc1coc(C)n1	-2.3
CSc1coc(C#N)n1 + OO → CS(=O)c1coc(C#N)n1 + O	-48.1
CSc1coc(C#N)n1 + ClCl → CSc1nc(C#N)oc1Cl + Cl	-24.6
CSc1coc(C#N)n1 + O[N+](=O)[O-] → CSc1nc(C#N)oc1[N+](=O)[O-] + O	-21.7
OCC(Cc1ccco1)B(O)O + O[N+](=O)[O-] → O=[N+]([O-])c1ccoc1CC(CO)B(O)O + O	-27.9
OCC(Cc1ccco1)B(O)O + ClCl → OB(O)C(Cc1ccco1)C(O)Cl + Cl	-33.8
OCC(Cc1ccco1)B(O)O → C=C(Cc1ccco1)B(O)O + O	7.9
OCC(Cc1ccco1)B(O)O + ClCl → OCC(Cc1ccc(Cl)o1)B(O)O + Cl	-26.7
OCC(Cc1ccco1)B(O)O + O[N+](=O)[O-] → O=[N+]([O-])c1coc(CC(CO)B(O)O)c1 + O	-28.0
OCC(Cc1ccco1)B(O)O + ClCl → OCC(Cl)(Cc1ccco1)B(O)O + Cl	-33.1
OCC(Cc1ccco1)B(O)O + C → CCO + OB(O)CCc1ccco1	4.6
OCC(Cc1ccco1)B(O)O + C → CC(Cc1ccco1)B(O)O + CO	8.5
CC(CC[N+](=O)[O-])C(N)=O + 3 [H][H] → CC(CCN)C(N)=O + 2 O	-102.6
CC(CC[N+](=O)[O-])C(N)=O + C → CCC(N)=O + CCC[N+](=O)[O-]	5.7
CC(CC[N+](=O)[O-])C(N)=O + ClCl → CC(CC(Cl)[N+](=O)[O-])C(N)=O + Cl	-24.8
CC(CC[N+](=O)[O-])C(N)=O + ClCl → CC(Cl)(CC[N+](=O)[O-])C(N)=O + Cl	-28.8
CC(CC[N+](=O)[O-])C(N)=O + C → CC(C)C(N)=O + CC[N+](=O)[O-]	5.1
CC(CC[N+](=O)[O-])C(N)=O + O → CC(CC[N+](=O)[O-])C(=O)O + N	2.3